# Computed tautomers (gas phase, 298.15 K, machine-learned potential, ±0.3 kcal/mol)

tautomer A: tautomer B; ΔH (A to B) (kcal/mol); ΔG (A to B) (kcal/mol); B at equilibrium (%)
NCC=NO: NCCN=O; 14.9; 14.6; <1
O=CCC(CCO)=NO: O=CCC(CCO)N=O; 15.7; 16.4; <1
OC=CC(CCO)=NO: O=CCC(CCO)N=O; 15.9; 15.6; <1
O=NC(C=CO)CCO: O=CCC(CCO)N=O; -6.7; -6.9; >99
O=CC=C(CCO)NO: O=CCC(CCO)N=O; 11.5; 11.2; <1
O=CCC=NO: O=CCCN=O; 14.3; 14.3; <1
O=CC=CNO: O=CCCN=O; 9.7; 8.3; <1
O=NCC=CO: O=CCCN=O; -7.7; -8.6; >99
OC=CC=NO: O=CCCN=O; 15.1; 14.0; <1
OCCC(CO)=NO: O=NC(CO)CCO; 18.1; 17.8; <1